Isomers (calculated, gas phase, 298.15 K, from a machine-learned potential, ±0.015 eV):

C15H20F3NO4S:

| isomer | relative enthalpy (eV) |
| --- | --- |
| OC[C@@H]1CC[C@H](OC(F)(F)F)C[C@@](/C=N/O)(Sc2ccco2)CC1 | 0.000 |
| OC[C@@H]1CC[C@@H](OC(F)(F)F)C[C@](/C=N/O)(Sc2ccco2)CC1 | 0.114 |
| OC[C@@H]1CC[C@@H](OC(F)(F)F)C[C@@](/C=N/O)(Sc2ccco2)CC1 | 0.134 |
| OC[C@@H]1CC[C@@H](OC(F)(F)F)C[C@](/C=N\O)(Sc2ccco2)CC1 | 0.209 |

C10H8F3NO3:

| isomer | relative enthalpy (eV) |
| --- | --- |
| O=C1OC[C@@H](c2ccncc2)[C@@H]1OC(F)(F)F | 0.000 |
| O=C1OC[C@@H](c2ccncc2)[C@H]1OC(F)(F)F | 0.022 |

C5H12BrP:

| isomer | relative enthalpy (eV) |
| --- | --- |
| CC(C)(C)C[P@@H]Br | 0.000 |
| CC[C@@H](Br)P(C)C | 0.395 |
| CP(C)CCCBr | 0.487 |

C5H9NO3:

| isomer | relative enthalpy (eV) |
| --- | --- |
| CCN(C=O)CC(=O)O | 0.000 |
| CC(=O)OCN(C)C=O | 0.250 |
| COC(=O)CN(C)C=O | 0.511 |
| CC(=O)CN(C=O)CO | 0.627 |